# Calculated reaction energies (gas phase, 298.15 K, machine-learned potential, ±4 kJ/mol)

reaction	reaction enthalpy (kJ/mol)	ΔG (kJ/mol)
CC(C)CC(=O)Nc1cccc(C2CC2)c1 + [H][H] ⇌ CCCc1cccc(NC(=O)CC(C)C)c1	-150	-117
CC(C)CC(=O)Nc1cccc(C2CC2)c1 + O[N+](=O)[O-] ⇌ CC(C)CC(=O)Nc1cccc(C2CC2)c1[N+](=O)[O-] + O	-117	-108
CC(C)CC(=O)Nc1cccc(C2CC2)c1 + ClCl ⇌ CC(C)CC(=O)Nc1ccc(Cl)c(C2CC2)c1 + Cl	-121	-118
CC(C)CC(=O)Nc1cccc(C2CC2)c1 + ClCl ⇌ CC(C)C(Cl)C(=O)Nc1cccc(C2CC2)c1 + Cl	-127	-122
CC(C)CC(=O)Nc1cccc(C=O)c1 + O ⇌ CC(C)CC(=O)Nc1cccc(C(O)O)c1	-12	36
CC(C)CC(=O)Nc1cccc(C=O)c1 + NO ⇌ CC(C)CC(=O)Nc1cccc(C=NO)c1 + O	-50	-45
CC(C)CC(=O)Nc1cccc(C=O)c1 + OO ⇌ CC(C)CC(=O)Nc1cccc(C(=O)O)c1 + O	-364	-358
CC(C)CC(=O)Nc1cccc(C=O)c1 + C ⇌ CCC(C)C + O=CNc1cccc(C=O)c1	41	31
CC(C)CC(=O)Nc1cccc(CN)c1 + O ⇌ CC(C)CC(=O)O + NCc1cccc(N)c1	9	1
CC(C)CC(=O)Nc1cccc(CN)c1 + O[N+](=O)[O-] ⇌ CC(C)CC(=O)Nc1cc(CN)ccc1[N+](=O)[O-] + O	-130	-122
CC(C)CC(=O)Nc1cccc(CN)c1 + ClCl ⇌ CC(CCl)CC(=O)Nc1cccc(CN)c1 + Cl	-124	-119
CC(C)CC(=O)Nc1cccc(CN)c1 + C ⇌ CC + CCCC(=O)Nc1cccc(CN)c1	19	14